Bonds broken and formed, calculated (isolated molecules, 298.15 K, bond dissociation enthalpies in kcal/mol, ±0.5 kcal/mol):

O=C(O)c1nc(O)co1 + hydrogen bromide, Br -> O=C(O)Br + Oc1cocn1: ΔH 7.3 kcal/mol
  broken: C-C in O=C(O)c1nc(O)co1 108.1, Br-H in hydrogen bromide, Br 87.2
  formed: C-Br in O=C(O)Br 68.8, C-H in Oc1cocn1 119.2

CCCC(=O)CN + methane, C -> CCCC(C)=O + methylamine, CN: ΔH 4.8 kcal/mol
  broken: C-C in CCCC(=O)CN 77.1, C-H in methane, C 104.7
  formed: C-C in CCCC(C)=O 84.3, C-H in methylamine, CN 92.7

CCNC(=O)CS + hydrogen fluoride, F -> CCNF + O=CCS: ΔH 73.9 kcal/mol
  broken: N-C in CCNC(=O)CS 98.1, F-H in hydrogen fluoride, F 136.3
  formed: N-F in CCNF 70.8, C-H in O=CCS 89.7